Reaction enthalpies from bond strengths, calculated (isolated molecules, 298.15 K, bond dissociation enthalpies in kJ/mol, ±2 kJ/mol):

C=CCN=C(C)OC + chlorine, ClCl -> vinyl chloride, C=CCl + COC(C)=NCCl; broken C-C in C=CCN=C(C)OC 374, Cl-Cl in chlorine, ClCl 242; formed C-Cl in vinyl chloride, C=CCl 396, C-Cl in COC(C)=NCCl 310; ΔH 616 - 706 = -90 kJ/mol

C=CC(OC#N)C1CO1 + hydrogen fluoride, F -> C=CC(F)OC#N + ethylene oxide, C1CO1; broken C-C in C=CC(OC#N)C1CO1 344, F-H in hydrogen fluoride, F 570; formed C-F in C=CC(F)OC#N 427, C-H in ethylene oxide, C1CO1 435; ΔH 914 - 862 = 52 kJ/mol